Enthalpies of isomers of C5H11NOS, calculated (gas phase, 298.15 K, machine-learned potential, ±1.5 kJ/mol)

isomer,ΔH relative to the lowest isomer listed (kJ/mol)
C=C[C@@H](CN)[S@@](C)=O,206
C/N=C(\CS)COC,194
CSCNCC(C)=O,104
CCCN(C=O)CS,60
NC(=O)CCCCS,8
C[C@@H](CS)CC(N)=O,0